**Calculated proton affinities (gas phase, 298.15 K, from a machine-learned potential, ±0.5 kcal/mol)**

N#CC=CC(F)(F)F:

| ion formed | atom | proton affinity (kcal/mol) |
| --- | --- | --- |
| [NH+]#CC=CC(F)(F)F | N | 179.9 |

N#CC=CCCl:

| ion formed | atom | proton affinity (kcal/mol) |
| --- | --- | --- |
| [NH+]#CC=CCCl | N | 189.9 |

C#CC=CC(C)=O:

| ion formed | atom | proton affinity (kcal/mol) |
| --- | --- | --- |
| C#CC=CC(C)=[OH+] | O | 204.1 |

C#CCC(=O)C=C:

| ion formed | atom | proton affinity (kcal/mol) |
| --- | --- | --- |
| C#CCC(=[OH+])C=C | O | 201.9 |

C#CCC(=O)C=CCF:

| ion formed | atom | proton affinity (kcal/mol) |
| --- | --- | --- |
| C#CCC(=[OH+])C=CCF | O | 204.1 |

C#CCC=CC(=O)CN:

| ion formed | atom | proton affinity (kcal/mol) |
| --- | --- | --- |
| C#CCC=CC(=O)C[NH3+] | N | 221.5 |
| C#CCC=CC(=[OH+])CN | O | 216.5 |

C#CCCC(=O)C=C:

| ion formed | atom | proton affinity (kcal/mol) |
| --- | --- | --- |
| C#CCCC(=[OH+])C=C | O | 204.6 |

C=CC(=O)CBr:

| ion formed | atom | proton affinity (kcal/mol) |
| --- | --- | --- |
| C=CC(=[OH+])CBr | O | 197.2 |

C=CC(=O)CC(=O)O:

| ion formed | atom | proton affinity (kcal/mol) |
| --- | --- | --- |
| C=CC(=[OH+])CC(=O)O | O | 206.8 |

C=CC(=O)CC(N)=O:

| ion formed | atom | proton affinity (kcal/mol) |
| --- | --- | --- |
| C=CC(=O)CC(N)=[OH+] | O | 215.7 |

C=CC(=O)CC1CCC1:

| ion formed | atom | proton affinity (kcal/mol) |
| --- | --- | --- |
| C=CC(=[OH+])CC1CCC1 | O | 203.4 |